# Tautomeric equilibria, calculated (isolated molecules, 298.15 K, machine-learned potential, ±1.6 kJ/mol)

tautomer A,tautomer B,ΔH (A to B) (kJ/mol),ΔG (A to B) (kJ/mol),B at equilibrium (%)
COc1ccc(N)nc1,COc1ccc(=N)[nH]c1,63.8,63.5,<1
CNc1cnsn1,CN=c1cns[nH]1,91.0,90.4,<1
N#Cc1ccnc(S)n1,N#Cc1cc[nH]c(=S)n1,34.4,34.4,<1
N#Cc1ccnc(S)n1,N#Cc1ccnc(=S)[nH]1,41.1,40.7,<1
CC(=O)CC=NC(C)=O,C=C(O)N=CCC(C)=O,63.5,68.0,<1
CC(=O)CC=NC(C)=O,CC(=O)C=CN=C(C)O,8.0,9.7,2
CC(=O)CC=NC(C)=O,C=C(O)CC=NC(C)=O,36.5,44.7,<1
CC(=O)CC=NC(C)=O,C=C(O)C=CNC(C)=O,-3.1,2.0,30
NCCC(=S)[N+](=O)[O-],NCC=C(S)[N+](=O)[O-],-5.6,-7.3,95
CC(=O)NCC#N,C=C(O)NCC#N,99.2,103.6,<1
CC(=O)NCC#N,CC(O)=NCC#N,48.0,50.6,<1
Cn1cnc(C(N)=O)n1,Cn1cnc(C(=N)O)n1,49.5,51.6,<1
Nc1nc(CO)ns1,N=c1nc(CO)[nH]s1,79.3,77.7,<1
Nc1nc(CO)ns1,N=c1[nH]c(CO)ns1,54.6,54.9,<1
NCCC#CC[N+](=O)[O-],NCCC#CC=[N+]([O-])O,31.0,31.4,<1
CPOC(C)=O,C=C(O)OPC,108.1,108.0,<1
[N-]=[N+]=NC=CS,[N-]=[N+]=NCC=S,29.4,28.9,<1
COC(=S)CCCl,COC(S)=CCCl,58.2,57.2,<1